**Conformers, calculated (gas phase, atoms numbered as in the SMILES, hydrogens last, ±0.4 kJ/mol)**

**CC(=O)C[C@](N)(C#N)CCF**

conformer	shape	ΔE (kJ/mol)
1	C1-C2-C4-C5 174°; C2-C4-C5-N6 61°; C4-C5-N6-H17 178°; C4-C5-C9-C10 64°; C5-C9-C10-F11 -73°; hydrogen bond N6-H···O3 2.14 Å	0.00
2	C1-C2-C4-C5 -161°; C2-C4-C5-N6 -68°; C4-C5-N6-H17 65°; C4-C5-C9-C10 54°; C5-C9-C10-F11 -73°; hydrogen bond N6-H···O3 2.20 Å	1.46
3	C1-C2-C4-C5 175°; C2-C4-C5-N6 60°; C4-C5-N6-H17 175°; C4-C5-C9-C10 63°; C5-C9-C10-F11 177°; hydrogen bond N6-H···O3 2.16 Å	7.41
4	C1-C2-C4-C5 155°; C2-C4-C5-N6 65°; C4-C5-N6-H17 -172°; C4-C5-C9-C10 -163°; C5-C9-C10-F11 -55°; hydrogen bond N6-H···O3 2.11 Å	8.85
5	C1-C2-C4-C5 170°; C2-C4-C5-N6 58°; C4-C5-N6-H17 64°; C4-C5-C9-C10 61°; C5-C9-C10-F11 -74°; hydrogen bond N6-H···O3 2.17 Å	10.22

**O=C(O)c1cccc(/C=C/C2CCC2)c1**

conformer	shape	ΔE (kJ/mol)
1	O1-C2-O3-H16 0°; O1-C2-C4-C5 -180°; C7-C8-C9-C10 178°; C9-C10-C11-C12 128°	0.00
2	O1-C2-O3-H16 0°; O1-C2-C4-C5 -1°; C7-C8-C9-C10 172°; C9-C10-C11-C12 10°	2.26
3	O1-C2-O3-H16 0°; O1-C2-C4-C5 0°; C7-C8-C9-C10 7°; C9-C10-C11-C12 -118°	2.44

**CC(=O)NCSc1nc(C(F)(F)F)no1**

conformer	shape	ΔE (kJ/mol)
1	C1-C2-N4-C5 175°; C2-N4-C5-S6 -81°; N4-C5-S6-C7 -67°; C5-S6-C7-N8 4°; N8-C9-C10-F11 55°	0.00
2	C1-C2-N4-C5 172°; C2-N4-C5-S6 -79°; N4-C5-S6-C7 -72°; C5-S6-C7-N8 -177°; N8-C9-C10-F11 61°	10.54
3	C1-C2-N4-C5 -174°; C2-N4-C5-S6 81°; N4-C5-S6-C7 71°; C5-S6-C7-N8 180°; N8-C9-C10-F11 -60°	10.69
4	C1-C2-N4-C5 177°; C2-N4-C5-S6 -81°; N4-C5-S6-C7 -70°; C5-S6-C7-N8 -179°; N8-C9-C10-F11 -60°	10.81
5	C1-C2-N4-C5 -14°; C2-N4-C5-S6 -77°; N4-C5-S6-C7 -67°; C5-S6-C7-N8 0°; N8-C9-C10-F11 -61°	16.64

**CN(C)c1cc(C2CC2)on1**

conformer	shape	ΔE (kJ/mol)
1	C1-N2-C4-C5 171°; C5-C6-C7-C8 -145°	0.00
2	C1-N2-C4-C5 -36°; C5-C6-C7-C8 70°	4.21
3	C1-N2-C4-C5 -34°; C5-C6-C7-C8 35°	4.49